## Calculated bond dissociation enthalpies (isolated molecules, 298.15 K, machine-learned potential, ±0.02 eV)

### CC=CC(=O)CC1CC1

bond  radicals formed                             bond dissociation enthalpy (eV)
C-C   CC=C[C]=O + [CH2]C1CC1                      3.456
C-H   [CH2]C=CC(=O)CC1CC1 + hydrogen atom ([H])   3.676
C-H   CC=CC(=O)[CH]C1CC1 + hydrogen atom ([H])    3.781
C-C   [CH2]C(=O)C=CC + [CH]1CC1                   3.994
C-C   [CH]=CC + O=[C]CC1CC1                       4.183
C-C   methyl radical ([CH3]) + [CH]=CC(=O)CC1CC1  4.418
C-H   CC=CC(=O)C[C]1CC1 + hydrogen atom ([H])     4.601
C-H   C[C]=CC(=O)CC1CC1 + hydrogen atom ([H])     4.650
C-H   CC=CC(=O)CC1[CH]C1 + hydrogen atom ([H])    4.712
C-H   CC=[C]C(=O)CC1CC1 + hydrogen atom ([H])     4.766

### CC=CC(=O)CC=O

bond  radicals formed                           bond dissociation enthalpy (eV)
C-C   CC=C[C]=O + [CH2]C=O                      3.253
C-C   [CH2]C(=O)C=CC + formyl radical ([CH]=O)  3.318
C-H   [CH2]C=CC(=O)CC=O + hydrogen atom ([H])   3.697
C-H   CC=CC(=O)[CH]C=O + hydrogen atom ([H])    3.896
C-H   CC=CC(=O)C[C]=O + hydrogen atom ([H])     3.898
C-C   [CH]=CC + O=[C]CC=O                       4.260
C-C   methyl radical ([CH3]) + [CH]=CC(=O)CC=O  4.467
C-H   C[C]=CC(=O)CC=O + hydrogen atom ([H])     4.675
C-H   CC=[C]C(=O)CC=O + hydrogen atom ([H])     4.779

### CC=CC(=O)CCN

bond  radicals formed                          bond dissociation enthalpy (eV)
C-C   [CH2]C(=O)C=CC + [CH2]N                  3.379
C-C   CC=C[C]=O + [CH2]CN                      3.676
C-H   [CH2]C=CC(=O)CCN + hydrogen atom ([H])   3.704
C-N   [CH2]CC(=O)C=CC + amino radical ([NH2])  3.763
C-H   CC=CC(=O)C[CH]N + hydrogen atom ([H])    3.993
C-H   CC=CC(=O)[CH]CN + hydrogen atom ([H])    4.073
C-C   [CH]=CC + NCC[C]=O                       4.225
N-H   CC=CC(=O)CC[NH] + hydrogen atom ([H])    4.390
C-C   methyl radical ([CH3]) + [CH]=CC(=O)CCN  4.430
C-H   C[C]=CC(=O)CCN + hydrogen atom ([H])     4.658
C-H   CC=[C]C(=O)CCN + hydrogen atom ([H])     4.767

### CC=CC(=O)CCc1ccccc1

bond  radicals formed                                  bond dissociation enthalpy (eV)
C-C   [CH2]C(=O)C=CC + benzyl radical ([CH2]c1ccccc1)  3.119
C-C   CC=C[C]=O + [CH2]Cc1ccccc1                       3.634
C-H   [CH2]C=CC(=O)CCc1ccccc1 + hydrogen atom ([H])    3.686
C-H   CC=CC(=O)C[CH]c1ccccc1 + hydrogen atom ([H])     3.826
C-H   CC=CC(=O)[CH]Cc1ccccc1 + hydrogen atom ([H])     3.998
C-C   [CH]=CC + O=[C]CCc1ccccc1                        4.199
C-C   methyl radical ([CH3]) + [CH]=CC(=O)CCc1ccccc1   4.438
C-C   [CH2]CC(=O)C=CC + phenyl radical ([c]1ccccc1)    4.454
C-H   C[C]=CC(=O)CCc1ccccc1 + hydrogen atom ([H])      4.650
C-H   CC=[C]C(=O)CCc1ccccc1 + hydrogen atom ([H])      4.714
C-H   CC=CC(=O)CCc1[c]cccc1 + hydrogen atom ([H])      4.874
C-H   CC=CC(=O)CCc1c[c]ccc1 + hydrogen atom ([H])      4.882
C-H   CC=CC(=O)CCc1cc[c]cc1 + hydrogen atom ([H])      4.894